# Enthalpies of isomers (computed, gas phase, 298.15 K, ±0.2 kcal/mol)

## C13H20

isomer	enthalpy above the lowest of these (kcal/mol)
CC(C)(C)[C@@H]1C=C[C@H](C2CC2)C=C1	0.0
CC(C)(C)[C@@H]1C=C[C@@H](C2CC2)C=C1	0.1

## C7H9NOS

isomer	enthalpy above the lowest of these (kcal/mol)
N/C=C\[C@H](O)c1cccs1	0.0
N/C=C/[C@H](O)c1cccs1	0.6

## C8H16S

isomer	enthalpy above the lowest of these (kcal/mol)
CC(C)[C@H]1CC[C@@H](S)C1	0.0
CC(C)[C@H]1CC[C@H](S)C1	0.1

## C11H13NO4

isomer	enthalpy above the lowest of these (kcal/mol)
COC/C=C(\O)Cc1ccc([N+](=O)[O-])cc1	0.0
COC/C=C(/O)Cc1ccc([N+](=O)[O-])cc1	3.7